Computed electron affinities of radicals (gas phase, 298.15 K, from a machine-learned potential, ±0.6 kcal/mol)

| radical | anion | electron affinity (kcal/mol) |
| --- | --- | --- |
| [O]Cc1ccc2ccc(CO)nc2c1 | [O-]Cc1ccc2ccc(CO)nc2c1 | 56.2 |
| [O]Cc1ccc2ccc(CO)cc2n1 | [O-]Cc1ccc2ccc(CO)cc2n1 | 54.6 |
| [CH2]C(=O)NCOC(=O)C(O)C(=O)O | [CH2-]C(=O)NCOC(=O)C(O)C(=O)O | 64.9 |
| CC(=O)[N]COC(=O)C(O)C(=O)O | CC(=O)[N-]COC(=O)C(O)C(=O)O | 87.6 |
| CC(=O)NCOC(=O)[C](O)C(=O)O | CC(=O)NCOC(=O)[C-](O)C(=O)O | 58.8 |
| CC(=O)NCOC(=O)C(O)C([O])=O | CC(=O)NCOC(=O)C(O)C(=O)[O-] | 107.5 |
| [O]C(=O)COC(=O)C(O)C(=O)O | O=C([O-])COC(=O)C(O)C(=O)O | 109.9 |
| O=C(O)[CH]OC(=O)C(O)C(=O)O | O=C(O)[CH-]OC(=O)C(O)C(=O)O | 54.5 |
| O=C(O)COC(=O)[C](O)C(=O)O | O=C(O)COC(=O)[C-](O)C(=O)O | 65.5 |
| CSC(C=O)S(=O)(=O)c1nc2nc(S([NH])(=O)=O)c(Br)nc2[nH]1 | CSC(C=O)S(=O)(=O)c1nc2nc(S([NH-])(=O)=O)c(Br)nc2[nH]1 | 88.5 |
| CSC(C=O)S(=O)(=O)C1=Nc2nc(S(N)(=O)=O)c(Br)nc2[N]1 | CSC(C=O)S(=O)(=O)c1nc2nc(S(N)(=O)=O)c(Br)nc2[n-]1 | 119.1 |